# Computed conformers (gas phase, atoms numbered as in the SMILES, hydrogens last, ±0.004 eV)

## CCC[C@H](O)C1CC1

{"conformer": "1", "shape": "C1-C2-C3-C4 -178°; C2-C3-C4-O5 -60°; C3-C4-O5-H17 -170°; C3-C4-C6-C7 -158°", "energy_above_the_lowest_ev": 0.000}
{"conformer": "2", "shape": "C1-C2-C3-C4 -62°; C2-C3-C4-O5 -56°; C3-C4-O5-H17 -169°; C3-C4-C6-C7 -89°", "energy_above_the_lowest_ev": 0.013}
{"conformer": "3", "shape": "C1-C2-C3-C4 177°; C2-C3-C4-O5 -173°; C3-C4-O5-H17 -168°; C3-C4-C6-C7 -163°", "energy_above_the_lowest_ev": 0.016}
{"conformer": "4", "shape": "C1-C2-C3-C4 -176°; C2-C3-C4-O5 63°; C3-C4-O5-H17 -172°; C3-C4-C6-C7 -156°", "energy_above_the_lowest_ev": 0.030}
{"conformer": "5", "shape": "C1-C2-C3-C4 -179°; C2-C3-C4-O5 -63°; C3-C4-O5-H17 167°; C3-C4-C6-C7 80°", "energy_above_the_lowest_ev": 0.059}

## NC[N@]1C[C@H]1O

{"conformer": "1", "shape": "H7-N1-C2-N3 63°; N1-C2-N3-C4 -88°; C4-C5-O6-H14 56°", "energy_above_the_lowest_ev": 0.000}
{"conformer": "2", "shape": "H7-N1-C2-N3 177°; N1-C2-N3-C4 -82°; C4-C5-O6-H14 56°", "energy_above_the_lowest_ev": 0.069}
{"conformer": "3", "shape": "H7-N1-C2-N3 -176°; N1-C2-N3-C4 153°; C4-C5-O6-H14 67°", "energy_above_the_lowest_ev": 0.079}
{"conformer": "4", "shape": "H7-N1-C2-N3 63°; N1-C2-N3-C4 -89°; C4-C5-O6-H14 -84°", "energy_above_the_lowest_ev": 0.099}

## NC[N@]1C[C@@H]1O

{"conformer": "1", "shape": "H7-N1-C2-N3 60°; N1-C2-N3-C4 138°; C4-C5-O6-H14 -123°; hydrogen bond O6-H···N1 2.20 Å", "energy_above_the_lowest_ev": 0.000}
{"conformer": "2", "shape": "H7-N1-C2-N3 53°; N1-C2-N3-C4 151°; C4-C5-O6-H14 75°", "energy_above_the_lowest_ev": 0.062}
{"conformer": "3", "shape": "H7-N1-C2-N3 -69°; N1-C2-N3-C4 13°; C4-C5-O6-H14 -161°", "energy_above_the_lowest_ev": 0.107}
{"conformer": "4", "shape": "H7-N1-C2-N3 -52°; N1-C2-N3-C4 -90°; C4-C5-O6-H14 83°", "energy_above_the_lowest_ev": 0.112}
{"conformer": "5", "shape": "H7-N1-C2-N3 79°; N1-C2-N3-C4 11°; C4-C5-O6-H14 -165°", "energy_above_the_lowest_ev": 0.146}

## O=[N+]([O-])c1ccc([C@H]2CCC=C[C@H]2C(F)F)cc1

{"conformer": "1", "shape": "O1-N2-C4-C5 1°; C6-C7-C8-C9 -77°; C12-C13-C14-F15 -177°", "energy_above_the_lowest_ev": 0.000}
{"conformer": "2", "shape": "O1-N2-C4-C5 0°; C6-C7-C8-C9 -30°; C12-C13-C14-F15 62°", "energy_above_the_lowest_ev": 0.003}
{"conformer": "3", "shape": "O1-N2-C4-C5 -180°; C6-C7-C8-C9 157°; C12-C13-C14-F15 -167°", "energy_above_the_lowest_ev": 0.063}
{"conformer": "4", "shape": "O1-N2-C4-C5 0°; C6-C7-C8-C9 -79°; C12-C13-C14-F15 -69°", "energy_above_the_lowest_ev": 0.088}
{"conformer": "5", "shape": "O1-N2-C4-C5 -178°; C6-C7-C8-C9 -76°; C12-C13-C14-F15 58°", "energy_above_the_lowest_ev": 0.106}

## O=[N+]([O-])c1ccc([C@H]2CCC=C[C@@H]2C(F)F)cc1

{"conformer": "1", "shape": "O1-N2-C4-C5 -180°; C6-C7-C8-C9 -60°; C12-C13-C14-F15 58°", "energy_above_the_lowest_ev": 0.000}
{"conformer": "2", "shape": "O1-N2-C4-C5 -179°; C6-C7-C8-C9 -98°; C12-C13-C14-F15 56°", "energy_above_the_lowest_ev": 0.034}
{"conformer": "3", "shape": "O1-N2-C4-C5 0°; C6-C7-C8-C9 -64°; C12-C13-C14-F15 176°", "energy_above_the_lowest_ev": 0.046}
{"conformer": "4", "shape": "O1-N2-C4-C5 0°; C6-C7-C8-C9 120°; C12-C13-C14-F15 -73°", "energy_above_the_lowest_ev": 0.055}
{"conformer": "5", "shape": "O1-N2-C4-C5 1°; C6-C7-C8-C9 151°; C12-C13-C14-F15 58°", "energy_above_the_lowest_ev": 0.159}

## COC(=O)[C@]12CCC[C@@]1(B(O)O)C[C@H]2B(O)O

{"conformer": "1", "shape": "C1-O2-C3-O4 0°; O2-C3-C5-C6 -88°; C8-C9-B10-O11 -92°; C9-B10-O11-H27 -9°; C9-B10-O12-H28 4°; hydrogen bond O11-H···O4 1.82 Å", "energy_above_the_lowest_ev": 0.000}
{"conformer": "2", "shape": "C1-O2-C3-O4 -1°; O2-C3-C5-C6 -72°; C8-C9-B10-O11 158°; C9-B10-O11-H27 1°; C9-B10-O12-H28 -178°", "energy_above_the_lowest_ev": 0.037}
{"conformer": "3", "shape": "C1-O2-C3-O4 -1°; O2-C3-C5-C6 88°; C8-C9-B10-O11 8°; C9-B10-O11-H27 179°; C9-B10-O12-H28 -179°; hydrogen bond O16-H···O4 2.04 Å", "energy_above_the_lowest_ev": 0.123}
{"conformer": "4", "shape": "C1-O2-C3-O4 2°; O2-C3-C5-C6 174°; C8-C9-B10-O11 -58°; C9-B10-O11-H27 -180°; C9-B10-O12-H28 -178°", "energy_above_the_lowest_ev": 0.236}
{"conformer": "5", "shape": "C1-O2-C3-O4 1°; O2-C3-C5-C6 -62°; C8-C9-B10-O11 -18°; C9-B10-O11-H27 -176°; C9-B10-O12-H28 175°", "energy_above_the_lowest_ev": 0.344}